# Proton affinities (computed, gas phase, 298.15 K, ±0.4 kcal/mol)

## NC1CCC(O)CC1

ion formed: atom | proton affinity (kcal/mol)
- [NH3+]C1CCC(O)CC1: N | 227.7
- NC1CCC([OH2+])CC1: O | 195.5

## [C-]#[N+]CCOC

- [C-]#[N+]CC[OH+]C: O | 186.1

## NC(=O)C1COO1

- NC(=[OH+])C1COO1: O | 200.4

## CS(=O)CCBr

- CS(=[OH+])CCBr: O | 211.4